**Geometry of C=C(C)[C@@H]1C(=O)N[C@H]1SC, C7H11NOS (computed, isolated molecules, Å, at the energy minimum)**

21
C7H11NOS
C -2.4473 1.1460 -0.1041
C -1.5895 0.2068 0.2985
C -2.0257 -1.0965 0.9000
C -0.1073 0.3742 0.1737
C 0.4274 1.5916 -0.6003
O 0.3343 2.7861 -0.5056
N 1.0685 0.7815 -1.5015
C 0.5785 -0.4733 -0.9467
S 1.8070 -1.7176 -0.5331
C 2.8709 -0.7852 0.5812
H -2.1065 2.0889 -0.5069
H -3.5131 0.9889 -0.0118
H -1.6603 -1.1848 1.9249
H -3.1099 -1.1809 0.9101
H -1.6146 -1.9424 0.3460
H 0.3850 0.2494 1.1390
H 1.5291 0.9870 -2.3731
H -0.1420 -0.9835 -1.5868
H 2.4218 -0.6680 1.5639
H 3.1031 0.1879 0.1542
H 3.7907 -1.3558 0.6785

Rotational constants (GHz): 1.551, 0.905, 0.659